Geometry (computed, isolated molecules, Å, at the energy minimum)

19
C6H8N2O3
N 2.096 2.941 0.828
H 0.324 -2.080 1.031
H -2.367 -0.577 2.651
O -1.513 -0.731 2.227
N -0.149 0.827 -0.717
H 0.987 2.010 -1.992
O 1.150 -1.653 -0.871
H -0.735 -1.422 -1.818
O -2.301 0.906 0.912
H 0.652 0.364 1.195
C -0.215 -2.041 -1.100
C -0.105 0.012 0.478
C 1.122 1.418 -1.089
C -1.430 0.130 1.200
H -0.376 -3.109 -1.148
H -0.867 1.532 -0.603
C 1.696 2.287 -0.038
C 0.197 -1.442 0.165
H 1.834 0.627 -1.310

Structure: N#CCN[C@@H](C(=O)O)[C@H]1CO1

22
C9H8N2O3
H -2.571 0.573 1.385
O -2.503 0.468 3.764
C -0.762 -0.041 2.343
N -1.342 0.095 3.685
H 2.223 1.117 -2.616
C 1.202 0.954 -2.283
H 2.109 -0.926 0.831
C 0.323 -0.301 -0.181
H 1.826 -1.033 -1.513
H -0.437 -1.587 -2.880
C -0.999 0.118 -0.024
O -0.119 0.777 -4.445
C 0.268 0.407 -3.372
H 1.125 -0.685 3.107
C 1.087 -0.592 0.948
C 0.943 -0.394 -1.545
C -1.552 0.252 1.241
O -0.628 -0.173 4.639
C 0.551 -0.463 2.222
N 0.032 -0.730 -2.639
H -1.599 0.332 -0.897
H 0.822 1.831 -1.768

Structure: O=C1C[C@@H](c2ccc([N+](=O)[O-])cc2)N1

21
C6H12N2O
H 1.100 -1.587 -2.408
H -2.247 0.762 2.604
H 0.067 -0.575 -3.157
H 1.425 1.318 -2.559
H -0.177 -1.329 2.087
N 1.028 -0.689 -2.864
H -3.483 -0.021 1.593
C -0.261 -0.454 1.431
C 0.581 0.584 -0.722
C 0.643 -0.613 0.229
C 1.017 1.798 -0.026
N 1.396 2.742 0.526
C -2.495 -0.134 2.028
O -1.586 -0.320 0.966
H 2.474 0.220 -1.689
H 0.024 0.431 2.014
H -0.459 0.736 -1.018
H 1.670 -0.758 0.569
H -2.494 -0.996 2.702
C 1.439 0.391 -1.988
H 0.338 -1.505 -0.318

Structure: COCC[C@@H](C#N)CN